Computed bond dissociation enthalpies (isolated molecules, 298.15 K, ±0.6 kcal/mol):

CN(C)CNC(=O)c1cccc(N)c1:

| bond | radicals formed | bond dissociation enthalpy (kcal/mol) |
| --- | --- | --- |
| C-N | [CH3] + C[N]CNC(=O)c1cccc(N)c1 | 79.7 |
| C-N | C[N]C + [CH2]NC(=O)c1cccc(N)c1 | 75.4 |
| C-N | [CH2]N(C)C + [NH]C(=O)c1cccc(N)c1 | 89.1 |
| C-N | CN(C)C[NH] + Nc1cccc([C]=O)c1 | 96.9 |
| C-C | CN(C)CN[C]=O + Nc1c[c]ccc1 | 101.0 |
| C-N | CN(C)CNC(=O)c1c[c]ccc1 + [NH2] | 104.8 |
| C-H | [CH2]N(C)CNC(=O)c1cccc(N)c1 + [H] | 92.6 |
| C-H | CN(C)[CH]NC(=O)c1cccc(N)c1 + [H] | 92.5 |
| N-H | CN(C)C[N]C(=O)c1cccc(N)c1 + [H] | 106.2 |
| C-H | CN(C)CNC(=O)c1[c]ccc(N)c1 + [H] | 111.8 |
| C-H | CN(C)CNC(=O)c1c[c]cc(N)c1 + [H] | 112.6 |
| C-H | CN(C)CNC(=O)c1cc[c]c(N)c1 + [H] | 113.4 |
| N-H | CN(C)CNC(=O)c1cccc([NH])c1 + [H] | 91.6 |
| C-H | CN(C)CNC(=O)c1[c]c(N)ccc1 + [H] | 112.6 |

CN(C)CNC(=O)c1cccc(O)c1:

| bond | radicals formed | bond dissociation enthalpy (kcal/mol) |
| --- | --- | --- |
| C-N | [CH3] + C[N]CNC(=O)c1cccc(O)c1 | 79.5 |
| C-N | C[N]C + [CH2]NC(=O)c1cccc(O)c1 | 75.3 |
| C-N | [CH2]N(C)C + [NH]C(=O)c1cccc(O)c1 | 89.2 |
| C-N | CN(C)C[NH] + O=[C]c1cccc(O)c1 | 97.1 |
| C-C | CN(C)CN[C]=O + Oc1c[c]ccc1 | 101.0 |
| C-O | CN(C)CNC(=O)c1c[c]ccc1 + [OH] | 112.0 |
| C-H | [CH2]N(C)CNC(=O)c1cccc(O)c1 + [H] | 91.9 |
| C-H | CN(C)[CH]NC(=O)c1cccc(O)c1 + [H] | 92.3 |
| N-H | CN(C)C[N]C(=O)c1cccc(O)c1 + [H] | 106.2 |
| C-H | CN(C)CNC(=O)c1[c]ccc(O)c1 + [H] | 111.6 |
| C-H | CN(C)CNC(=O)c1c[c]cc(O)c1 + [H] | 112.9 |
| C-H | CN(C)CNC(=O)c1cc[c]c(O)c1 + [H] | 114.7 |
| O-H | CN(C)CNC(=O)c1cccc([O])c1 + [H] | 88.3 |
| C-H | CN(C)CNC(=O)c1[c]c(O)ccc1 + [H] | 113.0 |